Enthalpies of homolysis of CC(CC=O)CC1CC1 (calculated, gas phase, 298.15 K, ±2 kJ/mol)

| bond | radicals formed | enthalpy of homolysis (kJ/mol) |
| --- | --- | --- |
| C-C | [CH3] (methyl radical) + O=CC[CH]CC1CC1 | 370.5 |
| C-C | C[CH]CC1CC1 + [CH2]C=O | 340.8 |
| C-C | [CH2]C(C)CC1CC1 + [CH]=O (formyl radical) | 352.2 |
| C-C | C[CH]CC=O + [CH2]C1CC1 | 356.1 |
| C-C | [CH2]C(C)CC=O + [CH]1CC1 | 412.3 |
| C-H | [CH2]C(CC=O)CC1CC1 + [H] (hydrogen atom) | 426.5 |
| C-H | C[C](CC=O)CC1CC1 + [H] (hydrogen atom) | 406.0 |
| C-H | CC([CH]C=O)CC1CC1 + [H] (hydrogen atom) | 377.6 |
| C-H | CC(C[C]=O)CC1CC1 + [H] (hydrogen atom) | 372.6 |
| C-H | CC([CH]C1CC1)CC=O + [H] (hydrogen atom) | 410.6 |
| C-H | CC(CC=O)C[C]1CC1 + [H] (hydrogen atom) | 441.6 |
| C-H | CC(CC=O)CC1[CH]C1 + [H] (hydrogen atom) | 455.3 |